# Calculated enthalpies of isomers of C10H13NO3S (isolated molecules, 298.15 K, ±0.2 kcal/mol)

isomer,enthalpy above the lowest of these (kcal/mol)
CCc1ccccc1S(=O)(=O)C/C=N/O,0.0
CCc1ccccc1S(=O)(=O)C/C=N\O,0.0